## Conformers, computed (isolated molecules, atoms numbered as in the SMILES, hydrogens last, ±0.1 kcal/mol)

### CO[C@@H]1CSC[C@@H](S(C)(=O)=O)C1

| conformer | shape | energy above the lowest (kcal/mol) |
| --- | --- | --- |
| 1 | C1-O2-C3-C4 -61°; C6-C7-S8-C9 -67°; O2 on C3 axial; S8 on C7 equatorial | 0.00 |
| 2 | C1-O2-C3-C4 -167°; C6-C7-S8-C9 -65°; O2 on C3 axial; S8 on C7 equatorial | 0.29 |
| 3 | C1-O2-C3-C4 -61°; C6-C7-S8-C9 65°; O2 on C3 axial; S8 on C7 equatorial | 0.78 |
| 4 | C1-O2-C3-C4 -163°; C6-C7-S8-C9 -168°; O2 on C3 axial; S8 on C7 equatorial | 1.07 |
| 5 | C1-O2-C3-C4 -168°; C6-C7-S8-C9 61° | 3.30 |

### CCc1nncc(C#N)c1Cl

| conformer | shape | energy above the lowest (kcal/mol) |
| --- | --- | --- |
| 1 | C1-C2-C3-N4 95° | 0.00 |
| 2 | C1-C2-C3-N4 0° | 0.32 |

### C(#C[C@@H]1CCCN1)[C@@H]1CCCCOC1

| conformer | shape | energy above the lowest (kcal/mol) |
| --- | --- | --- |
| 1 | differs in other angles | 0.00 |
| 2 | differs in other angles | 0.56 |
| 3 | differs in other angles | 1.57 |
| 4 | differs in other angles | 2.42 |
| 5 | differs in other angles | 3.53 |

### C(#C[C@@H]1CCCN1)[C@H]1CCCCOC1

| conformer | shape | energy above the lowest (kcal/mol) |
| --- | --- | --- |
| 1 | differs in other angles | 0.00 |
| 2 | differs in other angles | 0.52 |
| 3 | differs in other angles | 2.32 |
| 4 | differs in other angles | 2.34 |
| 5 | differs in other angles | 2.80 |